Distorted molecules, calculated forces (kJ/mol/nm, ±9) and positions (nm). Atoms in the order of the SMILES, hydrogens last

CC(=O)O/C=C/C=C\C=C/C(F)(F)F

Energy above the relaxed shape: 61.4 kJ/mol

23
forces, positions
C -8 15 35 -0.3539 0.3613 0.1251
C 20 -11 -18 -0.2707 0.3137 0.0105
O 0 -5 10 -0.2684 0.3600 -0.1000
O -26 30 14 -0.1945 0.2067 0.0489
C -13 11 -24 -0.1121 0.1518 -0.0462
C -17 15 22 -0.0353 0.0471 -0.0144
C 105 -1 -298 0.0522 -0.0125 -0.1127
C -789 130 1832 0.1351 -0.1178 -0.0950
C 6080 -3965 -7266 0.1419 -0.1847 0.0404
C -1909 1892 795 0.2275 -0.2937 0.0604
C -128 191 -190 0.3228 -0.3668 -0.0278
F -7 89 36 0.2909 -0.4971 -0.0338
F 25 -31 13 0.3284 -0.3223 -0.1536
F -75 16 14 0.4474 -0.3604 0.0216
H -14 -10 -21 -0.2891 0.3906 0.2075
H 7 -14 5 -0.4142 0.4455 0.0930
H 8 8 -5 -0.4176 0.2804 0.1602
H 9 -9 9 -0.1156 0.1989 -0.1433
H -6 14 -10 -0.0403 0.0083 0.0864
H -27 38 -6 0.0500 0.0330 -0.2111
H 78 -206 271 0.1940 -0.1502 -0.1792
H -3476 2009 4750 0.0883 -0.1533 0.1126
H 163 -202 32 0.2254 -0.3347 0.1604

Bond to hydrogen, length, relaxed length, force on H away from its neighbour:
C1–H15 0.1088 0.1088 -27
C1–H16 0.1084 0.1084 -16
C1–H17 0.1088 0.1088 -12
C5–H18 0.1080 0.1080 -12
C6–H19 0.1081 0.1081 -14
C7–H20 0.1084 0.1084 22
C8–H21 0.1077 0.1077 -107
C9–H22 0.0952 0.1082 6219
C10–H23 0.1081 0.1081 103

Cc1ccc(/C=C/CCl)cc1

Energy above the relaxed shape: 51.4 kJ/mol

22
forces, positions
C 2022 784 366 -0.3993 0.0149 0.0332
C -1310 799 -610 -0.2435 0.0024 0.0283
C -137 -856 1757 -0.1684 0.0564 -0.0804
C -2402 1387 -2368 -0.0293 0.0484 -0.0787
C 2451 -687 648 0.0372 -0.0108 0.0220
C -150 -728 2098 0.1847 -0.0219 0.0185
C 1534 -331 1382 0.2646 0.0028 -0.0845
C -757 252 -1865 0.4142 -0.0140 -0.0682
Cl -86 -80 179 0.5004 0.1422 -0.0941
C -3532 455 167 -0.0313 -0.0628 0.1272
C 2824 -544 -228 -0.1763 -0.0534 0.1337
H -407 -400 89 -0.4390 -0.0752 0.0754
H 32 -485 -419 -0.4257 0.1006 0.0985
H -398 -7 -269 -0.4348 0.0326 -0.0667
H -39 314 -688 -0.2245 0.1041 -0.1571
H 401 -14 -1 0.0192 0.0934 -0.1637
H -470 580 -1609 0.2287 -0.0586 0.1183
H -283 342 -1091 0.2272 0.0374 -0.1763
H 184 -167 1061 0.4414 -0.0540 0.0255
H -68 64 108 0.4544 -0.0791 -0.1462
H 990 -718 1163 0.0155 -0.1072 0.2085
H -398 43 131 -0.2229 -0.0981 0.2195

Bond to hydrogen, length, relaxed length, force on H away from its neighbour:
C1–H12 0.1071 0.1089 522
C1–H13 0.1109 0.1091 -629
C1–H14 0.1075 0.1088 380
C3–H15 0.1063 0.1082 658
C4–H16 0.1077 0.1082 175
C6–H17 0.1151 0.1086 -1760
C7–H18 0.1050 0.1083 1167
C8–H19 0.1054 0.1086 1054
C8–H20 0.1093 0.1086 -140
C10–H21 0.1038 0.1082 1665
C11–H22 0.1074 0.1082 259